Calculated electron affinities of radicals (isolated molecules, 298.15 K, from a machine-learned potential, ±1.9 kJ/mol)

radical	anion	electron affinity (kJ/mol)
[CH2]C(=O)NC(C)N=O	[CH2-]C(=O)NC(C)N=O	177.5
[CH2]C(=O)C(=C)C1CO1	C=C(C([CH2-])=O)C1CO1	204.8
[N-]=[N+]=NC[S]	[N-]=[N+]=NC[S-]	249.3
C#CCOC(=O)[N]C	C#CCOC(=O)[N-]C	266.4
[C]#CCOC(=O)NC	[C-]#CCOC(=O)NC	312.0